Conformers of COC/C=C/C(=O)CN(C)C (calculated, isolated molecules, atoms numbered as in the SMILES, hydrogens last, ±0.4 kJ/mol)

conformer: shape | energy above the lowest (kJ/mol)
- 1: C1-O2-C3-C4 -180°; O2-C3-C4-C5 0°; C4-C5-C6-O7 -179°; C5-C6-C8-N9 57°; C6-C8-N9-C10 61° | 0.0
- 2: C1-O2-C3-C4 81°; O2-C3-C4-C5 8°; C4-C5-C6-O7 5°; C5-C6-C8-N9 41°; C6-C8-N9-C10 -170° | 0.6
- 3: C1-O2-C3-C4 -66°; O2-C3-C4-C5 131°; C4-C5-C6-O7 -175°; C5-C6-C8-N9 58°; C6-C8-N9-C10 64° | 1.5
- 4: C1-O2-C3-C4 -68°; O2-C3-C4-C5 128°; C4-C5-C6-O7 -1°; C5-C6-C8-N9 42°; C6-C8-N9-C10 -169° | 1.5
- 5: C1-O2-C3-C4 -176°; O2-C3-C4-C5 -129°; C4-C5-C6-O7 8°; C5-C6-C8-N9 44°; C6-C8-N9-C10 -170° | 2.1